Electron affinities of radicals, calculated (isolated molecules, 298.15 K, ±0.5 kcal/mol)

radical: anion, electron affinity (kcal/mol)
[CH2]C(=O)OC1CC(OC)CO1: [CH2-]C(=O)OC1CC(OC)CO1, 45.7
COC(=O)C1=CC=C(C(=O)OC)[N]1: COC(=O)c1ccc(C(=O)OC)[n-]1, 76.9
CC(C)(C)C1CC[C](C=O)CC1: CC(C)(C)C1CC[C-](C=O)CC1, 37.6